# Bond lengths and angles (calculated, gas phase, atoms numbered as in the SMILES, hydrogens last)

## FC(F)(F)[C@@H]1C[C@@H]2[C@@H](Cl)CC[C@]2(Nc2ncsn2)C1

bond,length (Å)
F1-C2,1.342
C2-F3,1.338
C2-F4,1.341
C2-C5,1.502
C5-C6,1.526
C6-C7,1.535
C7-C8,1.525
C8-Cl9,1.802
C8-C10,1.522
C10-C11,1.527
C11-C12,1.543
C12-N13,1.458
N13-C14,1.368
C14:N15,1.377
N15:C16,1.303
C16:S17,1.703
S17:N18,1.651
C12-C19,1.540
C19-C5,1.525
C12-C7,1.565
N18:C14,1.318

angle,value (degrees)
F1-C2-F3,107.0
F1-C2-F4,106.8
F1-C2-C5,112.3
F3-C2-F4,107.2
F3-C2-C5,111.7
F4-C2-C5,111.5
C2-C5-C6,113.6
C2-C5-C19,113.9
C6-C5-C19,102.6
C5-C6-C7,103.2
C6-C7-C8,113.3
C6-C7-C12,106.1
C8-C7-C12,105.8
C7-C8-Cl9,109.8

## FC(F)(F)[C@@H]1C[C@@H]2[C@H](Cl)CC[C@@]2(Nc2ncsn2)C1

bond,length (Å)
F1-C2,1.336
C2-F3,1.342
C2-F4,1.341
C2-C5,1.505
C5-C6,1.553
C6-C7,1.516
C7-C8,1.521
C8-Cl9,1.802
C8-C10,1.556
C10-C11,1.551
C11-C12,1.527
C12-N13,1.459
N13-C14,1.358
C14:N15,1.378
N15:C16,1.303
C16:S17,1.704
S17:N18,1.652
C12-C19,1.528
C19-C5,1.562
C12-C7,1.525
N18:C14,1.320

angle,value (degrees)
F1-C2-F3,107.0
F1-C2-F4,107.0
F1-C2-C5,113.1
F3-C2-F4,107.0
F3-C2-C5,111.1
F4-C2-C5,111.2
C2-C5-C6,112.6
C2-C5-C19,112.9
C6-C5-C19,107.6
C5-C6-C7,100.2
C6-C7-C8,129.3
C6-C7-C12,104.4
C8-C7-C12,105.8
C7-C8-Cl9,113.1

## FC(F)(F)[C@@H]1C[C@@H]2[C@H](Cl)CC[C@]2(Nc2ncsn2)C1

bond,length (Å)
F1-C2,1.342
C2-F3,1.338
C2-F4,1.341
C2-C5,1.503
C5-C6,1.526
C6-C7,1.535
C7-C8,1.530
C8-Cl9,1.787
C8-C10,1.522
C10-C11,1.528
C11-C12,1.542
C12-N13,1.455
N13-C14,1.362
C14:N15,1.378
N15:C16,1.303
C16:S17,1.703
S17:N18,1.652
C12-C19,1.535
C19-C5,1.524
C12-C7,1.570
N18:C14,1.319

angle,value (degrees)
F1-C2-F3,107.1
F1-C2-F4,106.9
F1-C2-C5,111.5
F3-C2-F4,107.1
F3-C2-C5,111.7
F4-C2-C5,112.3
C2-C5-C6,113.9
C2-C5-C19,113.5
C6-C5-C19,102.0
C5-C6-C7,103.6
C6-C7-C8,115.7
C6-C7-C12,105.9
C8-C7-C12,104.0
C7-C8-Cl9,114.0

## FC(F)(F)[C@@H]1C[C@H]2[C@@H](Cl)CC[C@]2(Nc2ncsn2)C1

bond,length (Å)
F1-C2,1.345
C2-F3,1.339
C2-F4,1.339
C2-C5,1.503
C5-C6,1.560
C6-C7,1.517
C7-C8,1.520
C8-Cl9,1.804
C8-C10,1.555
C10-C11,1.552
C11-C12,1.526
C12-N13,1.464
N13-C14,1.363
C14:N15,1.378
N15:C16,1.303
C16:S17,1.704
S17:N18,1.651
C12-C19,1.524
C19-C5,1.557
C12-C7,1.525
N18:C14,1.320

angle,value (degrees)
F1-C2-F3,106.9
F1-C2-F4,106.7
F1-C2-C5,112.0
F3-C2-F4,107.2
F3-C2-C5,111.8
F4-C2-C5,111.9
C2-C5-C6,111.5
C2-C5-C19,111.2
C6-C5-C19,107.5
C5-C6-C7,101.6
C6-C7-C8,128.8
C6-C7-C12,104.8
C8-C7-C12,105.8
C7-C8-Cl9,113.1

## COc1ccc(CSCNC(C)=O)cc1

bond,length (Å)
C1-O2,1.414
O2-C3,1.360
C3:C4,1.397
C4:C5,1.383
C5:C6,1.398
C6-C7,1.508
C7-S8,1.813
S8-C9,1.810
C9-N10,1.437
N10-C11,1.366
C11-C12,1.506
C11=O13,1.219
C6:C14,1.388
C14:C15,1.397
C15:C3,1.390

angle,value (degrees)
C1-O2-C3,116.8
O2-C3-C4,115.7
O2-C3-C15,124.6
C4-C3-C15,119.6
C3-C4-C5,120.2
C4-C5-C6,121.1
C5-C6-C7,122.0
C5-C6-C14,118.1
C7-C6-C14,119.8
C6-C7-S8,116.4
C7-S8-C9,100.6
S8-C9-N10,115.0
C9-N10-C11,121.5
N10-C11-C12,114.6

## COc1ccc(CNC(=O)CBr)cc1

bond,length (Å)
C1-O2,1.414
O2-C3,1.359
C3:C4,1.393
C4:C5,1.393
C5:C6,1.391
C6-C7,1.505
C7-N8,1.456
N8-C9,1.343
C9=O10,1.221
C9-C11,1.518
C11-Br12,1.943
C6:C13,1.395
C13:C14,1.385
C14:C3,1.395

angle,value (degrees)
C1-O2-C3,116.9
O2-C3-C4,124.4
O2-C3-C14,115.8
C4-C3-C14,119.8
C3-C4-C5,119.6
C4-C5-C6,121.2
C5-C6-C7,120.4
C5-C6-C13,118.5
C7-C6-C13,121.1
C6-C7-N8,112.9
C7-N8-C9,121.3
N8-C9-O10,124.5
N8-C9-C11,118.6
O10-C9-C11,116.9